Relaxed molecules, computed positions (Å). Atoms in the order of the SMILES, hydrogens last

atom x y z
C1 -1.215 2.133 0.726
C2 -2.269 1.696 0.037
O3 -2.356 0.605 -0.767
C4 -1.153 -0.126 -0.970
C5 -0.847 -1.014 0.189
C6 0.238 -1.016 0.987
N7 1.411 -0.308 0.893
C8 1.933 0.105 -0.398
C9 2.417 -0.558 1.908
C10 -1.407 -0.915 -2.245
F11 -2.393 -1.800 -2.105
F12 -0.302 -1.588 -2.594
F13 -1.721 -0.117 -3.266
H14 -0.267 1.620 0.774
H15 -1.330 3.040 1.299
H16 -3.218 2.212 0.053
H17 -0.349 0.570 -1.199
H18 -1.656 -1.671 0.476
H19 0.190 -1.647 1.865
H20 1.585 -0.567 -1.183
H21 3.021 0.057 -0.368
H22 1.654 1.127 -0.654
H23 1.934 -0.803 2.849
H24 3.089 -1.377 1.629
H25 3.014 0.340 2.063

SMILES: C=CO[C@@H](/C=C\N(C)C)C(F)(F)F


atom x y z
C1 4.284 -2.550 0.454
C2 4.336 -1.493 1.545
C3 3.060 -0.733 1.755
C4 1.918 -0.918 1.087
C5 0.690 -0.139 1.315
C6 -0.658 -0.814 1.168
C7 -0.210 0.186 0.150
C8 -0.882 1.537 0.078
C9 -2.102 1.509 -0.804
C10 -3.358 1.202 -0.283
C11 -4.473 1.123 -1.111
C12 -4.345 1.351 -2.477
C13 -3.097 1.660 -3.007
C14 -1.987 1.738 -2.175
H15 4.038 -2.107 -0.511
H16 3.535 -3.310 0.675
H17 5.247 -3.048 0.358
H18 5.132 -0.778 1.321
H19 4.624 -1.959 2.491
H20 3.086 0.035 2.522
H21 1.859 -1.681 0.317
H22 0.758 0.623 2.081
H23 -1.440 -0.517 1.852
H24 -0.660 -1.860 0.900
H25 0.102 -0.217 -0.806
H26 -0.174 2.278 -0.299
H27 -1.162 1.845 1.089
H28 -3.465 1.026 0.780
H29 -5.439 0.887 -0.689
H30 -5.211 1.292 -3.121
H31 -2.989 1.845 -4.067
H32 -1.018 1.983 -2.591

SMILES: CC/C=C/[C@@H]1C[C@H]1Cc1ccccc1


atom x y z
C1 -2.093 2.282 -0.524
P2 -2.340 1.871 1.252
C3 -3.762 0.724 1.096
C4 -0.938 0.679 1.525
C5 0.388 1.407 1.784
C6 1.457 0.524 1.132
C7 0.774 -0.006 -0.133
C8 1.457 -1.158 -0.887
C9 2.917 -0.780 -1.143
C10 1.411 -2.459 -0.084
C11 0.768 -1.367 -2.237
C12 -0.651 -0.254 0.360
O13 -1.430 -1.072 -0.077
H14 -1.151 2.812 -0.661
H15 -2.111 1.398 -1.165
H16 -2.894 2.952 -0.832
H17 -3.570 -0.069 0.376
H18 -3.977 0.281 2.069
H19 -4.635 1.300 0.790
H20 -1.232 0.061 2.377
H21 0.564 1.579 2.844
H22 0.382 2.385 1.297
H23 2.373 1.070 0.920
H24 1.708 -0.309 1.794
H25 0.683 0.843 -0.828
H26 3.396 -1.542 -1.759
H27 2.988 0.174 -1.670
H28 3.480 -0.699 -0.213
H29 0.386 -2.788 0.074
H30 1.897 -2.347 0.886
H31 1.941 -3.243 -0.627
H32 0.818 -0.455 -2.836
H33 -0.276 -1.639 -2.107
H34 1.271 -2.159 -2.793

SMILES: CP(C)[C@@H]1CC[C@@H](C(C)(C)C)C1=O


atom x y z
C1 3.310 -2.781 1.211
C2 2.218 -1.750 1.165
C3 2.467 -0.460 0.703
C4 1.463 0.504 0.692
C5 0.178 0.210 1.140
C6 -0.927 1.231 1.094
C7 -1.970 0.925 0.014
C8 -1.428 0.881 -1.413
C9 -0.866 2.228 -1.852
C10 -2.525 0.429 -2.369
C11 -0.071 -1.083 1.602
C12 0.931 -2.045 1.615
H13 3.830 -2.752 2.170
H14 4.048 -2.605 0.430
H15 2.908 -3.785 1.083
H16 3.456 -0.205 0.344
H17 1.684 1.501 0.330
H18 -1.428 1.266 2.063
H19 -0.498 2.221 0.929
H20 -2.432 -0.040 0.241
H21 -2.769 1.672 0.066
H22 -0.620 0.145 -1.444
H23 -0.015 2.534 -1.245
H24 -0.533 2.186 -2.890
H25 -1.631 3.004 -1.777
H26 -3.360 1.133 -2.358
H27 -2.911 -0.552 -2.089
H28 -2.154 0.367 -3.392
H29 -1.062 -1.340 1.957
H30 0.711 -3.041 1.979

SMILES: Cc1ccc(CCC(C)C)cc1


atom x y z
C1 0.398 1.878 -3.441
O2 0.096 1.363 -2.167
C3 -1.202 0.809 -2.124
C4 -1.406 0.154 -0.777
N5 -0.601 -1.048 -0.665
C6 0.498 -0.994 -0.039
C7 1.120 0.172 0.685
C8 0.527 0.343 2.039
C9 -0.478 -0.272 2.710
C10 -0.560 0.370 3.990
C11 0.402 1.321 3.993
O12 1.077 1.322 2.810
O13 1.282 -2.086 0.070
C14 0.773 -3.270 -0.537
H15 -0.304 2.667 -3.728
H16 1.401 2.293 -3.397
H17 0.367 1.090 -4.201
H18 -1.951 1.596 -2.276
H19 -1.317 0.062 -2.918
H20 -1.215 0.885 0.012
H21 -2.454 -0.140 -0.703
H22 0.985 1.077 0.093
H23 2.190 -0.013 0.774
H24 -1.083 -1.080 2.337
H25 -1.240 0.149 4.794
H26 0.723 2.048 4.716
H27 1.524 -4.032 -0.358
H28 0.622 -3.118 -1.604
H29 -0.177 -3.551 -0.088

SMILES: COCC/N=C(\Cc1ccco1)OC


atom x y z
O1 0.069 -0.295 2.475
C2 -0.809 -1.252 1.916
C3 -0.671 -1.349 0.401
C4 -1.090 -0.073 -0.259
C5 -0.280 0.786 -0.868
O6 1.081 0.527 -0.949
C7 1.776 1.335 -1.772
F8 1.332 1.275 -3.028
F9 3.035 0.954 -1.748
F10 1.708 2.615 -1.398
H11 -0.074 0.539 2.019
H12 -0.545 -2.203 2.373
H13 -1.848 -1.028 2.181
H14 0.361 -1.584 0.151
H15 -1.303 -2.165 0.045
H16 -2.133 0.209 -0.220
H17 -0.608 1.709 -1.320

SMILES: OCC/C=C\OC(F)(F)F